Calculated geometry (isolated molecules, Å, at the energy minimum)

C1CC[C@@H]2C[C@@H]3CCN[C@H]3C[C@H]2CC1, C13H23N:

Rotational constants (GHz): 1.704, 0.385, 0.330

37
C13H23N
C 2.19 2.93 1.12
C 1.07 2.36 1.99
C 0.91 0.84 1.94
C -0.03 0.35 0.83
C -0.49 -1.08 1.12
C -1.48 -1.53 0.07
C -2.01 -2.96 0.08
C -2.40 -3.21 -1.40
N -1.92 -2.02 -2.14
C -0.87 -1.44 -1.31
C -0.46 -0.02 -1.63
C 0.55 0.47 -0.59
C 1.06 1.86 -0.95
C 2.36 2.26 -0.24
H 3.14 2.86 1.66
H 2.01 4.00 0.97
H 1.25 2.68 3.02
H 0.12 2.81 1.70
H 1.88 0.35 1.85
H 0.49 0.51 2.89
H -0.92 0.99 0.86
H 0.37 -1.75 1.13
H -0.94 -1.12 2.12
H -2.33 -0.84 0.07
H -2.85 -3.10 0.76
H -1.21 -3.64 0.38
H -3.48 -3.30 -1.52
H -1.95 -4.13 -1.76
H -1.59 -2.27 -3.06
H 0.04 -2.07 -1.31
H -1.35 0.62 -1.63
H -0.01 0.04 -2.63
H 1.42 -0.21 -0.63
H 1.24 1.88 -2.03
H 0.28 2.61 -0.76
H 2.97 1.35 -0.13
H 2.94 2.92 -0.88

C1CC[C@@H]2C[C@@H]3NCC[C@H]3C[C@@H]2CC1, C13H23N:

Rotational constants (GHz): 1.591, 0.411, 0.361

37
C13H23N
C -0.71 -0.25 3.51
C -1.93 -0.55 2.64
C -1.57 -1.30 1.35
C -1.14 -0.46 0.14
C -0.37 -1.35 -0.84
C 0.08 -0.56 -2.03
N 0.87 -1.27 -3.03
C 1.58 -0.20 -3.78
C 1.49 1.10 -2.94
C 0.94 0.62 -1.60
C 0.14 1.56 -0.73
C -0.37 0.83 0.52
C 0.74 0.58 1.55
C 0.26 0.80 2.98
H -1.05 0.06 4.50
H -0.17 -1.19 3.66
H -2.61 -1.17 3.22
H -2.47 0.37 2.41
H -2.42 -1.91 1.04
H -0.77 -2.01 1.59
H -2.05 -0.12 -0.37
H -1.01 -2.20 -1.13
H 0.50 -1.77 -0.34
H -0.80 -0.15 -2.55
H 1.56 -1.83 -2.54
H 1.11 -0.07 -4.75
H 2.61 -0.50 -3.96
H 2.45 1.61 -2.85
H 0.78 1.80 -3.39
H 1.77 0.20 -1.01
H 0.72 2.43 -0.43
H -0.71 1.93 -1.31
H -1.10 1.50 0.99
H 1.56 1.27 1.35
H 1.16 -0.42 1.44
H 1.13 0.83 3.65
H -0.21 1.79 3.04

C1CC[C@@H]2C[C@H]3CCN[C@@H]3CNC[C@H]2C1, C13H24N2:

Rotational constants (GHz): 1.197, 0.383, 0.324

39
C13H24N2
C -0.50 1.64 -3.39
C -1.67 1.97 -2.48
C -1.20 2.09 -1.03
C -0.48 0.83 -0.54
C -0.14 1.04 0.94
C 0.43 -0.12 1.76
C 0.30 0.10 3.27
C 0.46 -1.31 3.80
N -0.27 -2.16 2.86
C -0.23 -1.50 1.53
C 0.51 -2.40 0.56
N 0.52 -1.92 -0.82
C 1.43 -0.81 -1.10
C 0.70 0.49 -1.46
C 0.22 0.39 -2.91
H 0.20 2.49 -3.39
H -0.84 1.51 -4.42
H -2.16 2.89 -2.79
H -2.42 1.17 -2.55
H -2.05 2.30 -0.38
H -0.52 2.94 -0.95
H -1.18 -0.01 -0.61
H -1.08 1.35 1.43
H 0.53 1.90 1.03
H 1.50 -0.22 1.55
H 1.04 0.81 3.65
H -0.69 0.48 3.50
H 1.51 -1.60 3.81
H 0.07 -1.45 4.81
H -1.23 -2.24 3.16
H -1.25 -1.36 1.16
H 0.02 -3.37 0.57
H 1.53 -2.54 0.96
H 0.72 -2.69 -1.43
H 2.06 -1.07 -1.94
H 2.10 -0.65 -0.25
H 1.43 1.31 -1.39
H -0.46 -0.47 -2.98
H 1.07 0.18 -3.55

C1CC[C@H]2CNC[C@@H]3NCC[C@H]3C[C@H]2C1, C13H24N2:

Rotational constants (GHz): 1.088, 0.411, 0.331

39
C13H24N2
C 0.44 -2.92 -1.60
C 1.87 -2.44 -1.80
C 2.07 -1.03 -1.27
C 1.63 -0.91 0.19
C 1.98 0.47 0.76
N 1.55 1.61 -0.05
C 0.56 2.49 0.53
C -0.86 2.11 0.15
N -1.81 3.09 0.70
C -3.00 2.36 1.20
C -2.85 0.96 0.63
C -1.34 0.74 0.62
C -0.91 -0.47 -0.22
C 0.18 -1.36 0.39
C 0.05 -2.80 -0.13
H 0.33 -3.95 -1.93
H -0.24 -2.31 -2.21
H 2.55 -3.12 -1.27
H 2.14 -2.49 -2.86
H 1.50 -0.32 -1.87
H 3.12 -0.73 -1.35
H 2.24 -1.61 0.77
H 1.56 0.56 1.77
H 3.06 0.51 0.87
H 2.36 2.15 -0.33
H 0.63 2.52 1.63
H 0.74 3.51 0.17
H -0.92 2.13 -0.94
H -1.38 3.60 1.46
H -3.92 2.85 0.87
H -3.02 2.32 2.29
H -3.22 0.92 -0.40
H -3.39 0.20 1.21
H -1.01 0.60 1.66
H -0.61 -0.12 -1.21
H -1.79 -1.10 -0.38
H -0.01 -1.39 1.47
H 0.71 -3.45 0.46
H -0.97 -3.16 0.03

C1CC[C@@H]2C[C@@H]3CCO[C@@H]3C[C@H]2CC1, C13H22O:

Rotational constants (GHz): 1.357, 0.458, 0.410

36
C13H22O
C 0.64 3.01 -1.45
C 1.55 1.78 -1.35
C 1.79 1.33 0.09
C 0.74 0.37 0.69
C 1.11 -1.09 0.44
C 0.19 -2.06 1.19
C 0.25 -3.47 0.61
C -0.73 -3.37 -0.57
O -1.57 -2.25 -0.32
C -1.28 -1.73 0.98
C -1.64 -0.26 1.02
C -0.69 0.60 0.19
C -1.12 2.07 0.19
C -0.83 2.77 -1.13
H 1.04 3.77 -0.77
H 0.72 3.43 -2.46
H 2.51 2.04 -1.79
H 1.15 0.96 -1.95
H 2.76 0.84 0.17
H 1.85 2.23 0.72
H 0.74 0.53 1.77
H 1.05 -1.29 -0.63
H 2.14 -1.28 0.74
H 0.44 -2.04 2.25
H -0.11 -4.19 1.34
H 1.25 -3.76 0.29
H -1.35 -4.27 -0.67
H -0.22 -3.21 -1.52
H -1.88 -2.28 1.72
H -2.67 -0.14 0.67
H -1.62 0.07 2.06
H -0.75 0.24 -0.84
H -2.20 2.12 0.37
H -0.65 2.61 1.02
H -1.28 2.18 -1.93
H -1.34 3.74 -1.15